Geometry and vibrations (calculated, gas phase, Å, at the energy minimum)

OCC[C@@]12CNCCC[C@@H]1N[C@@H](CO)S2, C10H20N2O2S:

Frequencies (harmonic, cm-1): 35, 60, 82, 109, 123, 170, 183, 212, 225, 246, 262, 270, 292, 316, 357, 374, 396, 440, 462, 488, 498, 522, 531, 581, 593, 684, 695, 712, 793, 840, 845, 872, 902, 923, 938, 946, 973, 988, 1003, 1042, 1069, 1071, 1088, 1108, 1111, 1119, 1150, 1167, 1174, 1194, 1219, 1232, 1242, 1258, 1267, 1272, 1283, 1314, 1318, 1348, 1353, 1358, 1385, 1387, 1392, 1396, 1401, 1409, 1431, 1452, 1469, 1482, 1488, 1491, 1498, 1505, 1508, 1510, 1531, 3011, 3012, 3017, 3018, 3030, 3034, 3043, 3054, 3056, 3062, 3073, 3074, 3076, 3087, 3100, 3108, 3503, 3570, 3753, 3857
Zero-point energy: 813 kJ/mol
Entropy at 298.15 K (vibrations below 60 cm^-1 counted as 60): 511.1 J/(mol K)
Rotational constants (GHz): 0.716, 0.460, 0.326

35
C10H20N2O2S
H -0.42 -1.40 4.18
H -0.52 -1.38 -2.88
H -1.79 1.28 -0.33
H -0.49 2.44 -0.29
C 1.63 0.77 0.01
H 1.94 0.61 -1.03
C 0.13 0.44 0.13
H 3.10 2.18 0.67
H 0.08 -2.90 3.38
O 1.50 -1.47 3.39
H -2.63 0.76 -2.39
C -0.50 -1.35 2.03
N -0.71 1.40 -2.07
C 2.04 2.17 0.38
S -0.39 0.50 1.89
H 2.18 0.05 0.62
H -1.53 -2.47 -0.82
C -1.40 -1.39 -0.93
H 2.02 3.91 -0.51
H -2.26 -1.56 -2.89
C -1.62 0.47 -2.70
H 1.46 2.53 1.24
H -2.23 -0.92 -0.39
H 1.17 -1.91 1.11
C -0.06 -1.06 -0.28
C 0.13 -1.81 3.33
H -1.57 0.63 -3.78
O 1.84 3.00 -0.76
H 0.72 -1.31 -1.00
C -0.76 1.44 -0.63
H -1.56 -1.61 2.01
N 0.18 -1.90 0.89
C -1.44 -1.02 -2.41
H 0.23 1.37 -2.44
H 1.54 -0.52 3.27

OCC[C@@]12CNCCC[C@@H]1N[C@H](CO)S2, C10H20N2O2S:

Frequencies (harmonic, cm-1): 33, 55, 100, 123, 143, 164, 176, 199, 227, 258, 284, 293, 315, 364, 372, 390, 419, 434, 453, 487, 495, 516, 554, 590, 647, 695, 759, 787, 822, 868, 869, 891, 900, 929, 945, 967, 987, 1007, 1055, 1072, 1074, 1090, 1092, 1113, 1130, 1135, 1154, 1164, 1182, 1201, 1212, 1235, 1248, 1266, 1270, 1277, 1307, 1319, 1335, 1353, 1363, 1376, 1378, 1385, 1389, 1395, 1414, 1434, 1442, 1466, 1482, 1490, 1492, 1496, 1502, 1507, 1513, 1521, 1534, 2954, 2976, 3000, 3002, 3012, 3027, 3033, 3046, 3066, 3070, 3078, 3080, 3081, 3086, 3092, 3114, 3446, 3515, 3608, 3805
Zero-point energy: 816 kJ/mol
Entropy at 298.15 K (vibrations below 60 cm^-1 counted as 60): 503.1 J/(mol K)
Rotational constants (GHz): 0.846, 0.383, 0.300

35
C10H20N2O2S
C 0.31 -0.47 -0.23
O 2.49 -0.47 -2.73
H -1.04 -0.04 2.18
C 1.56 0.33 0.18
H -0.55 -1.52 -1.86
H 2.41 -0.36 0.18
C -1.05 0.21 0.17
H 2.88 1.62 -0.62
C 1.54 -1.44 -2.32
H -0.96 -2.01 3.40
H -0.53 2.12 -1.72
H -0.75 3.54 -0.73
H 1.99 -2.13 -1.59
C -1.04 1.72 0.35
H 1.27 -2.03 -3.19
H 1.43 0.66 1.22
C -1.61 -2.48 2.65
S 0.38 -2.02 0.76
H -1.37 -3.54 2.61
O -2.97 -2.38 3.01
C -1.35 -1.82 1.32
H 2.29 0.34 -2.24
H -0.58 1.96 1.32
N -1.58 -0.39 1.39
H 1.57 3.40 -1.21
H 1.32 3.05 0.50
H 0.03 0.07 -2.31
H -2.02 -2.24 0.57
H -2.08 2.03 0.43
H -1.75 -0.04 -0.63
N 1.90 1.42 -0.73
C -0.33 2.53 -0.73
C 1.16 2.67 -0.51
H -3.24 -1.47 2.84
C 0.27 -0.82 -1.73

OCC[C@@]12CSCC[C@@]1(/C=C\c1cc[nH]c1)CNCS2, C15H22N2OS2:

Frequencies (harmonic, cm-1): 24, 51, 54, 82, 104, 115, 138, 144, 176, 197, 218, 241, 270, 280, 295, 309, 334, 342, 372, 395, 402, 430, 452, 485, 487, 493, 508, 530, 591, 611, 618, 639, 645, 682, 687, 710, 719, 748, 763, 771, 803, 822, 841, 861, 866, 904, 908, 918, 941, 964, 968, 975, 983, 1004, 1012, 1028, 1067, 1080, 1089, 1101, 1106, 1116, 1146, 1160, 1165, 1174, 1201, 1213, 1243, 1251, 1265, 1267, 1268, 1277, 1296, 1306, 1313, 1322, 1341, 1367, 1380, 1393, 1398, 1402, 1440, 1440, 1468, 1470, 1475, 1476, 1478, 1492, 1501, 1513, 1514, 1524, 1587, 1695, 2970, 2991, 3023, 3057, 3063, 3066, 3071, 3099, 3101, 3106, 3108, 3113, 3119, 3122, 3129, 3179, 3250, 3260, 3275, 3532, 3693, 3753
Zero-point energy: 938 kJ/mol
Entropy at 298.15 K (vibrations below 60 cm^-1 counted as 60): 579.9 J/(mol K)
Rotational constants (GHz): 0.530, 0.206, 0.172

42
C15H22N2OS2
N 0.14 -2.46 1.07
H -1.92 -2.61 1.61
C -0.08 -0.23 0.03
H -2.51 1.09 0.72
H 2.57 -0.86 -2.19
H -4.32 -0.18 -0.65
C 3.58 0.41 0.68
H 4.96 1.77 1.78
C -2.59 0.01 0.66
S -1.73 2.04 -1.63
H 0.67 1.94 -1.64
H -2.34 -0.39 1.64
H -2.84 0.02 -2.11
C 2.12 -0.37 -1.34
C 3.01 0.57 -0.62
H -0.56 1.57 1.13
H -1.24 -3.99 0.73
H -1.13 -0.12 -2.50
H 1.27 -0.80 1.58
H 1.13 1.42 0.70
H 0.52 -2.97 1.86
C -1.22 -2.90 0.83
H -0.40 -0.69 2.12
H 3.44 -0.43 1.34
C -1.58 -0.47 -0.41
H -3.98 -2.24 0.27
S -1.82 -2.26 -0.76
C 0.24 -1.03 1.30
C 3.49 1.76 -1.12
C 0.11 1.27 0.33
H 4.79 3.19 -0.27
H -4.67 0.37 0.98
C -1.83 0.23 -1.75
C 4.37 1.51 0.93
O -4.44 -1.62 0.84
C -4.06 -0.32 0.40
H 3.32 2.24 -2.06
C -0.08 2.17 -0.89
C 0.85 -0.71 -1.07
H 0.43 -1.47 -1.72
N 4.30 2.32 -0.17
H 0.02 3.21 -0.61

OCC[C@@]12CSCC[C@]1(/C=C/c1cc[nH]c1)CNCS2, C15H22N2OS2:

Frequencies (harmonic, cm-1): 5, 18, 39, 50, 72, 84, 117, 138, 150, 175, 198, 227, 242, 254, 270, 280, 289, 306, 326, 352, 369, 388, 392, 448, 468, 475, 492, 514, 599, 612, 629, 638, 651, 687, 701, 706, 728, 768, 770, 784, 805, 826, 845, 855, 870, 876, 903, 908, 948, 974, 984, 991, 1006, 1025, 1048, 1068, 1070, 1081, 1087, 1092, 1093, 1118, 1160, 1163, 1172, 1181, 1214, 1223, 1235, 1250, 1260, 1265, 1270, 1304, 1312, 1314, 1334, 1336, 1348, 1349, 1353, 1366, 1370, 1388, 1422, 1456, 1472, 1474, 1476, 1477, 1492, 1494, 1505, 1511, 1522, 1540, 1601, 1700, 3023, 3028, 3042, 3043, 3056, 3065, 3068, 3073, 3089, 3093, 3094, 3113, 3122, 3127, 3132, 3161, 3246, 3263, 3277, 3530, 3692, 3862
Zero-point energy: 935 kJ/mol
Entropy at 298.15 K (vibrations below 60 cm^-1 counted as 60): 603.4 J/(mol K)
Rotational constants (GHz): 0.407, 0.188, 0.170

42
C15H22N2OS2
C -0.46 -3.49 -1.17
S -2.92 0.58 0.74
H -0.38 4.74 0.43
C 0.12 1.98 -0.38
H -1.54 0.98 -2.04
H 3.12 2.29 -0.29
C 0.45 -2.29 2.49
N 2.84 4.31 0.32
H -1.98 -1.11 2.15
C 2.41 3.07 -0.05
H -1.82 -0.67 -2.55
H 1.71 -3.04 3.77
H -0.91 0.28 1.92
C -3.03 -0.08 -0.93
H 0.47 -3.75 -0.67
H -0.13 -3.20 2.37
O 1.77 -2.59 2.93
C 1.03 3.07 -0.06
H 1.15 -0.65 1.34
C 0.61 -1.58 1.16
C 0.41 -1.35 -1.89
C -1.56 -0.43 1.40
H -0.05 -1.65 3.22
C -0.70 -1.24 0.42
H -0.93 2.24 -0.39
H -0.92 -4.41 -1.52
S -1.62 -2.80 0.05
C 1.77 5.13 0.55
H 0.58 -0.76 -2.79
H 1.39 -1.56 -1.46
C 0.49 0.71 -0.60
H 1.25 -2.20 0.54
H -1.00 -2.49 -2.84
H 1.54 0.47 -0.54
H 3.80 4.59 0.39
C 0.63 4.39 0.32
H -3.75 0.57 -1.43
H 1.90 6.15 0.85
C -0.41 -0.47 -0.91
C -1.70 -0.03 -1.67
N -0.16 -2.63 -2.29
H -3.44 -1.08 -0.90

OCC[C@@H]1[C@H](C(F)(F)F)CC[C@@]23CNCC[C@@H]2NC[C@H]13, C14H23F3N2O:

Frequencies (harmonic, cm-1): 48, 61, 68, 76, 103, 122, 151, 178, 186, 212, 219, 239, 255, 262, 278, 316, 326, 341, 365, 389, 418, 455, 460, 476, 483, 526, 560, 568, 589, 619, 623, 680, 712, 725, 758, 776, 803, 842, 864, 875, 911, 918, 930, 946, 960, 1002, 1008, 1014, 1030, 1039, 1068, 1077, 1087, 1095, 1101, 1118, 1128, 1143, 1150, 1165, 1172, 1182, 1186, 1189, 1217, 1221, 1230, 1244, 1254, 1264, 1290, 1298, 1307, 1311, 1317, 1324, 1332, 1345, 1351, 1365, 1370, 1376, 1381, 1386, 1398, 1407, 1413, 1425, 1442, 1455, 1460, 1485, 1492, 1492, 1494, 1502, 1522, 1532, 1533, 1537, 2970, 2972, 2989, 3012, 3022, 3023, 3029, 3032, 3041, 3050, 3054, 3063, 3066, 3078, 3080, 3084, 3095, 3097, 3113, 3128, 3556, 3559, 3863
Zero-point energy: 983 kJ/mol
Entropy at 298.15 K (vibrations below 60 cm^-1 counted as 60): 567.2 J/(mol K)
Rotational constants (GHz): 0.550, 0.241, 0.203

43
C14H23F3N2O
H -2.16 2.32 0.72
H -0.23 2.50 -0.81
C -1.24 1.36 3.04
N 2.40 -0.08 -1.68
H -1.41 -1.12 -0.56
H 1.20 0.35 -4.34
C -0.82 1.58 -0.80
C -0.53 1.30 1.70
H 0.95 -1.17 -3.50
H -1.29 -1.26 1.64
H -0.16 -1.23 3.90
H -0.39 -2.84 3.21
F -0.38 1.24 4.06
H -0.02 -1.73 -1.42
O 1.55 -2.10 3.11
H 1.91 -1.64 -0.27
C -0.21 -1.29 1.74
C 2.19 -0.58 -0.31
H -2.38 -0.42 -2.41
H -1.09 1.08 -3.61
C -0.70 -0.88 -1.35
H 2.71 -0.82 -2.30
F -1.86 2.54 3.20
C -0.81 0.01 -3.65
H 1.52 1.32 0.21
H 3.09 -0.46 0.29
H 1.32 1.60 -2.36
H 1.81 -2.35 4.00
C -1.53 1.45 0.55
N -1.46 -0.78 -2.60
H 0.16 -1.98 0.99
H 1.22 0.21 2.28
H -1.56 1.67 -1.59
H -1.13 -0.36 -4.62
C 0.12 0.39 -1.04
C 1.07 0.32 0.17
H -2.20 0.58 0.54
C 1.15 0.53 -2.18
C 0.69 -0.10 -3.50
C 0.14 -1.89 3.09
F -2.17 0.41 3.19
H 0.10 2.20 1.71
C 0.42 0.10 1.54

OCC[C@@H]1[C@@H](CSc2n[nH]cc2Cl)CC[C@H]1/C=N/O, C12H18ClN3O2S:

Frequencies (harmonic, cm-1): 12, 20, 28, 59, 68, 103, 119, 130, 142, 163, 176, 193, 202, 216, 238, 268, 295, 311, 363, 372, 406, 418, 456, 462, 465, 479, 502, 548, 568, 608, 626, 639, 660, 690, 751, 799, 806, 822, 859, 904, 913, 938, 943, 960, 973, 998, 1031, 1040, 1047, 1069, 1074, 1095, 1106, 1120, 1138, 1144, 1169, 1192, 1200, 1219, 1236, 1263, 1271, 1284, 1289, 1299, 1310, 1323, 1339, 1348, 1360, 1370, 1385, 1399, 1407, 1409, 1415, 1445, 1459, 1463, 1480, 1494, 1496, 1509, 1513, 1568, 1701, 3000, 3001, 3011, 3012, 3040, 3046, 3053, 3064, 3073, 3094, 3096, 3108, 3110, 3123, 3279, 3690, 3716, 3839
Zero-point energy: 793 kJ/mol
Entropy at 298.15 K (vibrations below 60 cm^-1 counted as 60): 599.2 J/(mol K)
Rotational constants (GHz): 0.614, 0.138, 0.127

37
C12H18ClN3O2S
H -0.42 -1.29 0.58
H 1.73 -1.58 1.72
C -4.37 -0.82 2.18
C -0.12 -0.49 1.25
H 0.62 0.19 -1.32
C 2.43 2.14 -2.05
H 1.61 0.03 2.42
C 1.33 2.18 -1.00
C -4.56 -2.16 1.93
S -2.97 1.29 0.98
C 2.06 0.08 0.29
H 0.46 2.67 -1.45
H 3.35 1.74 -1.61
C 1.38 -0.56 1.54
Cl -5.03 0.10 3.45
H 2.80 0.80 0.63
H 3.51 -1.59 0.02
H -1.57 2.01 -0.74
N -3.18 -1.36 0.33
N -3.83 -2.43 0.83
H 2.10 0.47 -2.93
H -1.82 0.27 -0.85
N 2.64 -1.09 -1.75
C 0.93 0.81 -0.47
O 3.47 -2.12 -2.25
H -3.74 -3.31 0.36
H -0.08 1.65 1.24
O 2.06 1.40 -3.19
C -1.58 1.08 -0.17
H -5.14 -2.90 2.45
H 1.66 2.81 -0.16
H 3.26 -2.12 -3.19
C -0.25 0.84 0.52
C -3.50 -0.37 1.16
H 2.65 3.15 -2.39
H -0.73 -0.55 2.15
C 2.80 -0.95 -0.50